Electron affinities of radicals (computed, gas phase, 298.15 K, from a machine-learned potential, ±0.5 kcal/mol)

radical	anion	electron affinity (kcal/mol)
CC(C)(C)COC(=O)CC[NH]	CC(C)(C)COC(=O)CC[NH-]	24.7
CC(C)CC(=O)O[CH]C(N)=O	CC(C)CC(=O)O[CH-]C(N)=O	37.3
CC(C)[CH]C(=O)OCC(C)(C)C	CC(C)[CH-]C(=O)OCC(C)(C)C	38.7
CC(C)(C)COC(=O)[CH]F	CC(C)(C)COC(=O)[CH-]F	40.1
CC(C)(C)COC(=O)[CH]S	CC(C)(C)COC(=O)[CH-]S	40.3
CC(C)(C)COC(=O)[CH]CN	CC(C)(C)COC(=O)[CH-]CN	43.4
CC(C)CC(=O)O[CH]C(=O)O	CC(C)CC(=O)O[CH-]C(=O)O	43.8
CC(C)(C)COC(=O)[CH]Cl	CC(C)(C)COC(=O)[CH-]Cl	45.9
CC(C)CC(=O)O[CH]C=O	CC(C)CC(=O)O[CH-]C=O	45.9
CC(C)[CH]C(=O)OCF	CC(C)[CH-]C(=O)OCF	46.4
CC(C)(C)COC(=O)[CH]c1ccccc1	CC(C)(C)COC(=O)[CH-]c1ccccc1	47.1
CC(C)[CH]C(=O)OCC=O	CC(C)[CH-]C(=O)OCC=O	47.8
CC(C)(C)COC(=O)[CH]CO	CC(C)(C)COC(=O)[CH-]CO	49.0
CC(C)[CH]C(=O)OCC(N)=O	CC(C)[CH-]C(=O)OCC(N)=O	50.7
CC(C)[CH]C(=O)OCBr	CC(C)[CH-]C(=O)OCBr	51.0
CC(C)(C)COC(=O)CC[O]	CC(C)(C)COC(=O)CC[O-]	53.7
CC(C)(C)COC(=O)C[S]	CC(C)(C)COC(=O)C[S-]	57.7
CC(C)[CH]C(=O)OCC(=O)O	CC(C)[CH-]C(=O)OCC(=O)O	59.3
CC(C)CC(=O)OCC([NH])=O	CC(C)CC(=O)OCC([NH-])=O	70.7
CC(C)CC(=O)OCC([O])=O	CC(C)CC(=O)OCC(=O)[O-]	89.8